Calculated isomers (isolated molecules, 298.15 K):

C8H12O2 (±0.5 kcal/mol)

isomer,ΔH relative to the lowest isomer listed (kcal/mol)
C#CCCC(=O)CCCO,31.0
C=CCCC(=O)CC(C)=O,2.6
C=CCC(=O)CCC(C)=O,0.0

C9H5ClN2 (±0.5 kcal/mol)

isomer,ΔH relative to the lowest isomer listed (kcal/mol)
N#Cc1ccc2c(Cl)c[nH]c2c1,3.0
N#Cc1cccc2cc(Cl)[nH]c12,1.9
N#Cc1c[nH]c2cc(Cl)ccc12,0.0

C17H33N3O3 (±1 kcal/mol)

isomer,ΔH relative to the lowest isomer listed (kcal/mol)
CO[C@H]1C[C@H](NCC(C)(C)C(C)=O)C[C@@H](/C=N\O)[C@H](N(C)C)C1,44.4
N[C@H]1CCN[C@H]2C[C@H](O)C[C@]2(O[C@H]2CC[C@@H](CCO)CN2)CC1,0.0

C12H12ClN (±0.6 kcal/mol)

isomer,ΔH relative to the lowest isomer listed (kcal/mol)
C#CC/C(Cc1ccc(Cl)cc1)=N/C,37.3
C=CCC[C@H](Cl)c1ccc(C#N)cc1,0.0